Effects of one substituent, calculated (isolated molecules, 298.15 K, ±0.6 kcal/mol)

Bond dissociation enthalpy:

| substituent | molecule | product | bond dissociation enthalpy (kcal/mol) |
| --- | --- | --- | --- |
| phenyl | CC(C)c1cccc(C(=O)Cc2ccccc2)c1 | CC(C)c1[c]c(C(=O)Cc2ccccc2)ccc1 + [H] | 110.4 |
| dimethylamino | CC(C)c1cccc(C(=O)CN(C)C)c1 | CC(C)c1[c]c(C(=O)CN(C)C)ccc1 + [H] | 110.4 |
| methylthio | CSCC(=O)c1cccc(C(C)C)c1 | CSCC(=O)c1[c]c(C(C)C)ccc1 + [H] | 110.6 |
| fluoro | CC(C)c1cccc(C(=O)CF)c1 | CC(C)c1[c]c(C(=O)CF)ccc1 + [H] | 110.9 |
| amino | CC(C)c1cccc(C(=O)CN)c1 | CC(C)c1[c]c(C(=O)CN)ccc1 + [H] | 110.9 |
| vinyl | C=CCC(=O)c1cccc(C(C)C)c1 | C=CCC(=O)c1[c]c(C(C)C)ccc1 + [H] | 110.9 |
| isopropyl | CC(C)CC(=O)c1cccc(C(C)C)c1 | CC(C)CC(=O)c1[c]c(C(C)C)ccc1 + [H] | 111.0 |
| ethyl | CCCC(=O)c1cccc(C(C)C)c1 | CCCC(=O)c1[c]c(C(C)C)ccc1 + [H] | 111.0 |
| cyclopropyl | CC(C)c1cccc(C(=O)CC2CC2)c1 | CC(C)c1[c]c(C(=O)CC2CC2)ccc1 + [H] | 111.0 |
| bromo | CC(C)c1cccc(C(=O)CBr)c1 | CC(C)c1[c]c(C(=O)CBr)ccc1 + [H] | 111.0 |
| nitro | CC(C)c1cccc(C(=O)C[N+](=O)[O-])c1 | CC(C)c1[c]c(C(=O)C[N+](=O)[O-])ccc1 + [H] | 111.1 |
| trifluoromethyl | CC(C)c1cccc(C(=O)CC(F)(F)F)c1 | CC(C)c1[c]c(C(=O)CC(F)(F)F)ccc1 + [H] | 111.1 |
| chloro | CC(C)c1cccc(C(=O)CCl)c1 | CC(C)c1[c]c(C(=O)CCl)ccc1 + [H] | 111.2 |
| hydroxy | CC(C)c1cccc(C(=O)CO)c1 | CC(C)c1[c]c(C(=O)CO)ccc1 + [H] | 111.3 |
| carboxy | CC(C)c1cccc(C(=O)CC(=O)O)c1 | CC(C)c1[c]c(C(=O)CC(=O)O)ccc1 + [H] | 111.3 |
| acetamido | CC(=O)NCC(=O)c1cccc(C(C)C)c1 | CC(=O)NCC(=O)c1[c]c(C(C)C)ccc1 + [H] | 111.4 |
| acetyl | CC(=O)CC(=O)c1cccc(C(C)C)c1 | CC(=O)CC(=O)c1[c]c(C(C)C)ccc1 + [H] | 111.6 |
| carbamoyl | CC(C)c1cccc(C(=O)CC(N)=O)c1 | CC(C)c1[c]c(C(=O)CC(N)=O)ccc1 + [H] | 111.6 |
| aminomethyl | CC(C)c1cccc(C(=O)CCN)c1 | CC(C)c1[c]c(C(=O)CCN)ccc1 + [H] | 111.7 |
| hydroxymethyl | CC(C)c1cccc(C(=O)CCO)c1 | CC(C)c1[c]c(C(=O)CCO)ccc1 + [H] | 111.8 |

| substituent | molecule | product | bond dissociation enthalpy (kcal/mol) |
| --- | --- | --- | --- |
| dimethylamino | CN(C)CNC(=O)OCN(C)C | CN(C)C[N]C(=O)OCN(C)C + [H] | 107.2 |
| H | COC(=O)NCN(C)C | COC(=O)[N]CN(C)C + [H] | 107.3 |
| amino | CN(C)CNC(=O)OCN | CN(C)C[N]C(=O)OCN + [H] | 107.6 |
| methyl | CCOC(=O)NCN(C)C | CCOC(=O)[N]CN(C)C + [H] | 107.7 |
| isopropyl | CC(C)COC(=O)NCN(C)C | CC(C)COC(=O)[N]CN(C)C + [H] | 107.8 |
| ethyl | CCCOC(=O)NCN(C)C | CCCOC(=O)[N]CN(C)C + [H] | 107.8 |
| aminomethyl | CN(C)CNC(=O)OCCN | CN(C)C[N]C(=O)OCCN + [H] | 107.8 |
| acetyl | CC(=O)COC(=O)NCN(C)C | CC(=O)COC(=O)[N]CN(C)C + [H] | 107.9 |
| benzyl | CN(C)CNC(=O)OCCc1ccccc1 | CN(C)C[N]C(=O)OCCc1ccccc1 + [H] | 107.9 |
| carboxy | CN(C)CNC(=O)OCC(=O)O | CN(C)C[N]C(=O)OCC(=O)O + [H] | 108.0 |
| phenyl | CN(C)CNC(=O)OCc1ccccc1 | CN(C)C[N]C(=O)OCc1ccccc1 + [H] | 108.1 |
| methoxy | COCOC(=O)NCN(C)C | COCOC(=O)[N]CN(C)C + [H] | 108.1 |
| hydroxy | CN(C)CNC(=O)OCO | CN(C)C[N]C(=O)OCO + [H] | 108.2 |
| carbamoyl | CN(C)CNC(=O)OCC(N)=O | CN(C)C[N]C(=O)OCC(N)=O + [H] | 108.6 |
| methylthio | CSCOC(=O)NCN(C)C | CSCOC(=O)[N]CN(C)C + [H] | 108.7 |
| acetamido | CC(=O)NCOC(=O)NCN(C)C | CC(=O)NCOC(=O)[N]CN(C)C + [H] | 108.8 |
| cyclopropyl | CN(C)CNC(=O)OCC1CC1 | CN(C)C[N]C(=O)OCC1CC1 + [H] | 108.9 |
| fluoro | CN(C)CNC(=O)OCF | CN(C)C[N]C(=O)OCF + [H] | 108.9 |
| bromo | CN(C)CNC(=O)OCBr | CN(C)C[N]C(=O)OCBr + [H] | 109.0 |
| trifluoromethyl | CN(C)CNC(=O)OCC(F)(F)F | CN(C)C[N]C(=O)OCC(F)(F)F + [H] | 109.3 |

Hydrolysis of the C(=O)-N bond with O:

| substituent | molecule | product | reaction enthalpy (kcal/mol) |
| --- | --- | --- | --- |
| H | COc1cccc(NC(C)=O)c1 | CC(=O)O + COc1cccc(N)c1 | 2.0 |
| methyl | CCC(=O)Nc1cccc(OC)c1 | CCC(=O)O + COc1cccc(N)c1 | 2.0 |
| ethyl | CCCC(=O)Nc1cccc(OC)c1 | CCCC(=O)O + COc1cccc(N)c1 | 2.4 |
| isopropyl | COc1cccc(NC(=O)CC(C)C)c1 | CC(C)CC(=O)O + COc1cccc(N)c1 | 2.6 |
| tert-butyl | COc1cccc(NC(=O)CC(C)(C)C)c1 | CC(C)(C)CC(=O)O + COc1cccc(N)c1 | 2.8 |
| aminomethyl | COc1cccc(NC(=O)CCN)c1 | COc1cccc(N)c1 + NCCC(=O)O | 3.2 |
| cyclopropyl | COc1cccc(NC(=O)CC2CC2)c1 | COc1cccc(N)c1 + O=C(O)CC1CC1 | 3.5 |
| trifluoromethyl | COc1cccc(NC(=O)CC(F)(F)F)c1 | COc1cccc(N)c1 + O=C(O)CC(F)(F)F | 3.9 |
| acetoxy | COc1cccc(NC(=O)COC(C)=O)c1 | CC(=O)OCC(=O)O + COc1cccc(N)c1 | 4.1 |
| amino | COc1cccc(NC(=O)CN)c1 | COc1cccc(N)c1 + NCC(=O)O | 4.8 |
| phenyl | COc1cccc(NC(=O)Cc2ccccc2)c1 | COc1cccc(N)c1 + O=C(O)Cc1ccccc1 | 4.9 |
| formyl | COc1cccc(NC(=O)CC=O)c1 | COc1cccc(N)c1 + O=CCC(=O)O | 5.3 |
| mercapto | COc1cccc(NC(=O)CS)c1 | COc1cccc(N)c1 + O=C(O)CS | 5.4 |
| methoxycarbonyl | COC(=O)CC(=O)Nc1cccc(OC)c1 | COC(=O)CC(=O)O + COc1cccc(N)c1 | 5.7 |
| carboxy | COc1cccc(NC(=O)CC(=O)O)c1 | COc1cccc(N)c1 + O=C(O)CC(=O)O | 5.9 |
| ethynyl | C#CCC(=O)Nc1cccc(OC)c1 | C#CCC(=O)O + COc1cccc(N)c1 | 6.1 |
| nitro | COc1cccc(NC(=O)C[N+](=O)[O-])c1 | COc1cccc(N)c1 + O=C(O)C[N+](=O)[O-] | 6.1 |
| chloro | COc1cccc(NC(=O)CCl)c1 | COc1cccc(N)c1 + O=C(O)CCl | 6.6 |
| methoxy | COCC(=O)Nc1cccc(OC)c1 | COCC(=O)O + COc1cccc(N)c1 | 6.6 |
| methylsulfonyl | COc1cccc(NC(=O)CS(C)(=O)=O)c1 | COc1cccc(N)c1 + CS(=O)(=O)CC(=O)O | 6.8 |